Deprotonation enthalpies, calculated (isolated molecules, 298.15 K, from a machine-learned potential, ±2 kJ/mol)

CC(=O)OCN=CCC#N:

ion formed: atom; deprotonation enthalpy (kJ/mol)
- CC(=O)OCN=C[CH-]C#N: C; 1409
- [CH2-]C(=O)OCN=CCC#N: C; 1500

C#CC1CC(Cl)C(=O)O1:

- C#CC1C[C-](Cl)C(=O)O1: C; 1484
- [C-]#CC1CC(Cl)C(=O)O1: C; 1508

C#Cc1ccc(C(N)=O)nc1:

- C#Cc1ccc(C([NH-])=O)nc1: N; 1501
- [C-]#Cc1ccc(C(N)=O)nc1: C; 1510